Isomers, computed (gas phase, 298.15 K, machine-learned potential, ±0.4 kcal/mol)

C11H10S:

isomer	relative enthalpy (kcal/mol)
C1=CC=CC(c2cccs2)C=C1	0.0
C#Cc1cccc(/C=C/SC)c1	16.3

C8H13F6N3O5S:

isomer	relative enthalpy (kcal/mol)
N[C@@H](CO)[C@]1(N(O)CS(N)(=O)=O)C[C@@]1(OC(F)(F)F)C(F)(F)F	0.0
N[C@@H](CO)[C@]1(N(O)CS(N)(=O)=O)C[C@]1(OC(F)(F)F)C(F)(F)F	1.3
N[C@@H](CO)[C@@]1(N(O)CS(N)(=O)=O)C[C@@]1(OC(F)(F)F)C(F)(F)F	1.8
N[C@@H](CO)[C@@]1(N(O)CS(N)(=O)=O)C[C@]1(OC(F)(F)F)C(F)(F)F	2.3